**Computed enthalpies of isomers (isolated molecules, 298.15 K)**

**C7H13NS (±0.8 kJ/mol)**

| isomer | relative enthalpy (kJ/mol) |
| --- | --- |
| CSC/N=C/CC1CC1 | 0.0 |
| CSC/N=C\CC1CC1 | 12.2 |

**C8H15N (±0.8 kJ/mol)**

| isomer | relative enthalpy (kJ/mol) |
| --- | --- |
| C=C(/C=C/C(C)C)CN | 0.0 |
| C=C(/C=C\C(C)C)CN | 11.1 |

**C18H23OPS (±1.3 kJ/mol)**

| isomer | relative enthalpy (kJ/mol) |
| --- | --- |
| C#C[C@H](O)c1ccc(SC)cc1[P@@](C)[C@H](C#C)C(C)(C)C | 0.0 |
| C#C[C@H](O)c1ccc(SC)cc1[P@](C)[C@H](C#C)C(C)(C)C | 1.8 |
| C#C[C@H](O)c1ccc(SC)cc1[P@](C)[C@@H](C#C)C(C)(C)C | 2.6 |
| C#C[C@H](O)c1ccc(SC)cc1[P@@](C)[C@@H](C#C)C(C)(C)C | 8.7 |

**C9H14OSi (±0.9 kJ/mol)**

| isomer | relative enthalpy (kJ/mol) |
| --- | --- |
| [SiH3][C@H]1CC[C@H](c2ccco2)C1 | 0.0 |
| [SiH3][C@H]1CC[C@@H](c2ccco2)C1 | 0.4 |

**C16H30N4O4 (±4 kJ/mol)**

| isomer | relative enthalpy (kJ/mol) |
| --- | --- |
| CC(=O)N[C@H]1N[C@H]2O[C@H](C(N)=O)[C@@H](N(C)C)C[C@H]2[C@@H]1OCC(C)C | 0.0 |
| CO[C@H]1C[C@@H]2[C@H](NC(=O)[C@@H]3CCNN3)C[C@H](O)N[C@H]2C[C@]1(C)CO | 99.6 |
| CON[C@H]1OCCCC[C@@H]1NC(=O)N([C@H]1CCN1C=O)C(C)(C)C | 254.5 |

**C13H10N2S (±1.1 kJ/mol)**

| isomer | relative enthalpy (kJ/mol) |
| --- | --- |
| N#Cc1ccc([C@H]2N[C@@H]2c2cccs2)cc1 | 0.0 |
| N#Cc1ccc([C@H]2N[C@H]2c2cccs2)cc1 | 0.9 |